# Geometry and vibrations (computed, isolated molecules, Å, at the energy minimum)

## O=C(CCC(=O)c1cccs1)Cc1ccccc1, C15H14O2S

32
C15H14O2S
C 1.8142 -4.3359 2.1617
C -3.0760 4.6108 -2.6929
C 0.2078 -2.5523 2.3748
C 2.8053 -3.3993 1.8825
H -0.7019 -0.8387 0.0237
H 1.5496 0.4517 2.6339
C 0.1355 -0.3302 -0.4514
H -0.8508 0.1299 -2.3244
H -0.8046 -2.2230 2.5700
O 1.7069 1.2920 0.2983
H -0.2591 -4.6305 2.6306
C 0.5151 -3.9094 2.4094
H -0.1528 0.0421 2.3527
H -2.2567 4.3362 -4.6762
O -1.6052 1.6179 0.2713
S -2.9395 3.8540 -1.1714
H 0.5027 1.1839 -1.9368
C -0.3439 0.6463 -1.5072
C 2.4954 -2.0455 1.8502
H 3.2674 -1.3180 1.6321
H 3.8184 -3.7238 1.6913
H 2.0544 -5.3892 2.1861
C -1.2964 1.6582 -0.9064
C -1.5957 2.8964 -3.1338
H 0.7648 -1.0984 -0.9065
C -2.3083 4.0033 -3.6518
C 0.8710 -0.1367 2.0191
H -0.9289 2.2786 -3.7156
C -1.8396 2.6913 -1.7961
H -3.7151 5.4697 -2.8119
C 0.9733 0.3760 0.5984
C 1.1927 -1.6074 2.0963

Harmonic vibrations (cm^-1): 13, 23, 27, 38, 49, 73, 93, 131, 164, 208, 238, 284, 313, 342, 404, 411, 444, 454, 458, 491, 554, 579, 597, 628, 654, 680, 714, 723, 732, 756, 767, 784, 829, 857, 862, 874, 897, 926, 931, 935, 965, 990, 1001, 1007, 1019, 1050, 1052, 1078, 1100, 1102, 1135, 1173, 1200, 1208, 1209, 1223, 1242, 1265, 1276, 1308, 1332, 1363, 1383, 1390, 1404, 1451, 1459, 1462, 1474, 1488, 1533, 1562, 1632, 1653, 1720, 1769, 3051, 3054, 3058, 3099, 3114, 3120, 3170, 3172, 3186, 3196, 3208, 3217, 3230, 3250
Zero-point energy: 662 kJ/mol
Entropy at 298.15 K (vibrations below 60 cm^-1 counted as 60): 549.6 J/(mol K)
Rotational constants (GHz): 1.290, 0.140, 0.137

## O=C(CCC(=O)c1ccncc1)B(O)O, C9H10BNO4

25
C9H10BNO4
B 1.4056 2.3738 -2.8114
C -1.7920 -2.8028 2.3434
H 1.1943 -3.6988 3.2311
O 2.0401 1.8566 -3.8848
H -2.3804 -1.1400 1.1275
H 1.7274 0.9563 -4.0318
H 0.2417 2.5549 -0.2501
H 1.8047 -1.6884 1.8820
C 0.1289 -0.0407 0.5904
C 0.4286 -3.1044 2.7507
C -0.4195 1.9247 -0.8433
O 1.2935 0.2694 0.4497
N -0.8310 -3.5184 2.9283
O 1.6356 3.6297 -2.3635
C -1.5515 -1.6688 1.5744
C -0.9819 0.7796 -0.0275
C 0.7746 -1.9890 2.0024
H -1.2242 2.5720 -1.2044
H 2.2968 4.0922 -2.8834
H -1.5861 0.1220 -0.6543
O 0.1339 0.3316 -2.5300
H -1.6296 1.1452 0.7722
C 0.3326 1.4443 -2.0604
H -2.8048 -3.1527 2.4952
C -0.2371 -1.2482 1.3976

Harmonic vibrations (cm^-1): 12, 29, 35, 62, 101, 126, 150, 173, 249, 304, 309, 339, 369, 382, 426, 446, 482, 552, 573, 595, 640, 674, 676, 686, 733, 756, 763, 831, 896, 938, 968, 988, 1007, 1009, 1012, 1016, 1037, 1062, 1086, 1100, 1108, 1190, 1227, 1241, 1257, 1269, 1352, 1364, 1396, 1429, 1440, 1447, 1456, 1487, 1528, 1608, 1642, 1710, 1749, 3040, 3052, 3095, 3110, 3177, 3182, 3210, 3217, 3784, 3852
Zero-point energy: 498 kJ/mol
Entropy at 298.15 K (vibrations below 60 cm^-1 counted as 60): 498.7 J/(mol K)
Rotational constants (GHz): 1.769, 0.244, 0.237

## O=C(CCC(=O)c1ccncc1)c1ccccc1, C15H13NO2

31
C15H13NO2
C 3.0842 -0.6969 -1.5921
H 5.0561 -0.6525 -2.4333
H -2.5376 2.8587 0.8992
H 1.8074 -1.3636 0.9677
C 3.9998 -0.7523 -2.6370
H -0.6846 -1.2439 1.5020
C -2.9108 2.1433 1.6165
H 1.8472 -1.1974 -5.2165
H 0.2184 -1.1098 -3.3387
O -0.3174 1.7668 0.6511
H 1.7764 0.3689 0.6762
C 1.2792 -1.0108 -3.1600
C -0.7818 0.8807 1.3364
H -4.7885 3.1311 1.9467
C 3.5549 -0.9326 -3.9411
H 4.2666 -0.9722 -4.7534
C 1.7190 -0.8284 -1.8472
H -4.3274 -0.2925 4.1597
C 0.7006 -0.7880 -0.7581
C 2.1926 -1.0602 -4.2019
C -2.6475 0.1440 2.8922
C -4.1587 2.2899 2.2037
C -3.9065 0.3879 3.4309
C -0.0113 -0.3941 1.6035
H -2.0935 -0.7290 3.2043
O -0.4762 -0.9702 -0.9983
H 0.3274 -0.3680 2.6425
H 3.4408 -0.5534 -0.5825
N -4.6630 1.4355 3.1012
C 1.1663 -0.5339 0.6623
C -2.1322 1.0427 1.9639

Harmonic vibrations (cm^-1): 15, 23, 29, 44, 91, 126, 147, 156, 179, 263, 312, 331, 382, 389, 407, 414, 425, 469, 498, 564, 574, 624, 652, 674, 676, 701, 744, 750, 762, 784, 830, 863, 894, 939, 962, 970, 988, 998, 1006, 1008, 1010, 1016, 1018, 1018, 1050, 1084, 1086, 1104, 1108, 1175, 1197, 1198, 1224, 1238, 1256, 1260, 1284, 1332, 1350, 1353, 1388, 1410, 1440, 1450, 1458, 1484, 1528, 1530, 1608, 1630, 1643, 1650, 1742, 1753, 3044, 3055, 3103, 3114, 3176, 3182, 3185, 3194, 3202, 3209, 3210, 3215, 3219
Zero-point energy: 645 kJ/mol
Entropy at 298.15 K (vibrations below 60 cm^-1 counted as 60): 520.6 J/(mol K)
Rotational constants (GHz): 1.476, 0.161, 0.157